Calculated electron affinities of radicals (isolated molecules, 298.15 K, ±2 kJ/mol)

| radical | anion | electron affinity (kJ/mol) |
| --- | --- | --- |
| [NH]C(=O)c1cncc2cncnc12 | [NH-]C(=O)c1cncc2cncnc12 | 297 |
| Cc1ccc(CC(C)OC(=O)[CH]P(C)C)cc1 | Cc1ccc(CC(C)OC(=O)[CH-]P(C)C)cc1 | 201 |
| [NH]C(=O)CNC(=O)CC(N)=O | [NH-]C(=O)CNC(=O)CC(N)=O | 354 |
| NC(=O)[CH]NC(=O)CC(N)=O | NC(=O)[CH-]NC(=O)CC(N)=O | 187 |
| NC(=O)C[N]C(=O)CC(N)=O | NC(=O)C[N-]C(=O)CC(N)=O | 365 |
| NC(=O)[CH]C(=O)NCC(N)=O | NC(=O)[CH-]C(=O)NCC(N)=O | 286 |
| [NH]C(=O)CC(=O)NCC(N)=O | [NH-]C(=O)CC(=O)NCC(N)=O | 368 |